Torsional energies, computed (isolated molecules, the rest relaxed at each angle, atoms numbered as in the SMILES, hydrogens last, ±0.1 kcal/mol)

Nc1ccc([C@@H]2C=CC2)cc1

C4-C5-C6-C7 angle (degrees): energy (kcal/mol)
- 0: 0.5
- 15: 0.2
- 30: 0.0
- 45: 0.0
- 60: 0.4
- 75: 1.1
- 90: 1.8
- 105: 2.1
- 120: 1.9
- 135: 1.4
- 150: 1.1
- 165: 0.8
- 180: 0.5
- 195: 0.2
- 210: 0.0
- 225: 0.0
- 240: 0.3
- 255: 0.9
- 270: 1.7
- 285: 2.1
- 300: 1.8
- 315: 1.4
- 330: 1.1
- 345: 0.8

C=C/C=C/P(C)C

C1-C2-C3-C4 angle (degrees): energy (kcal/mol)
- 0: 3.3
- 15: 3.2
- 30: 2.9
- 45: 3.2
- 60: 4.0
- 75: 5.1
- 90: 6.1
- 105: 6.4
- 120: 5.3
- 135: 3.4
- 150: 1.6
- 165: 0.4
- 180: 0.0
- 195: 0.4
- 210: 1.6
- 225: 3.4
- 240: 5.3
- 255: 6.4
- 270: 6.1
- 285: 5.1
- 300: 4.0
- 315: 3.2
- 330: 2.9
- 345: 3.2

C=CC[C@@H]1CCCC1=O

- 0: 0.7
- 15: 1.2
- 30: 2.2
- 45: 3.0
- 60: 2.7
- 75: 1.8
- 90: 0.8
- 105: 0.2
- 120: 0.0
- 135: 0.3
- 150: 1.1
- 165: 2.0
- 180: 2.5
- 195: 2.2
- 210: 1.5
- 225: 0.8
- 240: 0.4
- 255: 0.5
- 270: 1.1
- 285: 1.8
- 300: 2.3
- 315: 2.1
- 330: 1.4
- 345: 0.8